**Bonds broken and formed, calculated (isolated molecules, 298.15 K, bond dissociation enthalpies in kJ/mol, ±2 kJ/mol)**

C#Cc1cccc(NCSC)c1 + chlorine, ClCl -> CSCNc1cccc(Cl)c1 + chloroacetylene, C#CCl
Broken: C-C in C#Cc1cccc(NCSC)c1 584, Cl-Cl in chlorine, ClCl 242
Formed: C-Cl in CSCNc1cccc(Cl)c1 405, C-Cl in chloroacetylene, C#CCl 459
ΔH = 826 - 864 = -38 kJ/mol